**Computed bond strengths (isolated molecules, 298.15 K, ±0.017 eV)**

C#CC=S

bond	radicals formed	bond dissociation enthalpy (eV)
C-H	C#C[C]=S + [H] (hydrogen atom)	3.686
C-C	[C]#C + [CH]=S	5.154
C-H	[C]#CC=S + [H] (hydrogen atom)	5.606

C=C(C)C=S

bond	radicals formed	bond dissociation enthalpy (eV)
C-C	C=[C]C=S + [CH3] (methyl radical)	3.762
C-H	[CH2]C(=C)C=S + [H] (hydrogen atom)	3.954
C-H	C=C(C)[C]=S + [H] (hydrogen atom)	3.978
C-C	C=[C]C + [CH]=S	4.283
C-H	[CH]=C(C)C=S + [H] (hydrogen atom)	4.877